## Reaction thermochemistry (computed, gas phase, 298.15 K, ±0.016 to 0.05 eV)

reaction,type,ΔH (eV),Gibbs energy of reaction (eV)
C=CCC(=O)c1cccc(C(C)=O)c1 + water (O) = CC(=O)c1cccc(C(=O)CCCO)c1,addition of water to the C=C bond,-0.433,0.045
C=CCC(=O)c1cccc(C(C)=O)c1 + hydrogen bromide (Br) = CC(=O)c1cccc(C(=O)CC(C)Br)c1,addition of hydrogen bromide to the C=C bond,-0.875,-0.389
FC1C=N1 + hydrogen ([H][H]) = FC1CN1,hydrogenation of the C=N bond,-1.424,-1.033
FC1C=N1 + chlorine (ClCl) = FC1(Cl)C=N1 + hydrogen chloride (Cl),chlorination of a saturated carbon,-1.179,-1.155
N#CCC(=S)CN + methane (C) = ethylamine (CCN) + N#CCC=S,exchange of groups with methane,0.384,0.290
N#CCC(=S)CN + chlorine (ClCl) = N#CCC(=S)C(N)Cl + hydrogen chloride (Cl),chlorination of a saturated carbon,-1.426,-1.381
CCC1CC1N=Cc1cccc(C(C)(C)C)c1OC(F)(F)F + hydrogen ([H][H]) = CCCCCN=Cc1cccc(C(C)(C)C)c1OC(F)(F)F,opening of the three-membered ring with hydrogen,-1.410,-1.070
CCC1CC1N=Cc1cccc(C(C)(C)C)c1OC(F)(F)F + chlorine (ClCl) = CCC1CC1N=Cc1cc(Cl)cc(C(C)(C)C)c1OC(F)(F)F + hydrogen chloride (Cl),chlorination of the aromatic ring,-1.263,-1.236